## Conformers (computed, gas phase, atoms numbered as in the SMILES, hydrogens last, ±0.1 kcal/mol)

### O=C[C@H]1C[C@H](CCO)C[C@H]2c3nn(C(F)(F)F)nc3SCS[C@@H]2C1

| conformer | shape | relative energy (kcal/mol) |
| --- | --- | --- |
| 1 | O1-C2-C3-C4 7°; C4-C5-C6-C7 68°; C5-C6-C7-O8 59°; C6-C7-O8-H34 -84°; N12-N13-C14-F15 -163°; hydrogen bond O8-H···O1 2.01 Å | 0.00 |
| 2 | O1-C2-C3-C4 -134°; C4-C5-C6-C7 66°; C5-C6-C7-O8 53°; C6-C7-O8-H34 66°; N12-N13-C14-F15 -40° | 1.58 |
| 3 | O1-C2-C3-C4 -123°; C4-C5-C6-C7 175°; C5-C6-C7-O8 -57°; C6-C7-O8-H34 180°; N12-N13-C14-F15 -82° | 1.90 |
| 4 | O1-C2-C3-C4 -123°; C4-C5-C6-C7 175°; C5-C6-C7-O8 83°; C6-C7-O8-H34 -92°; N12-N13-C14-F15 156°; hydrogen bond O8-H···N12 2.28 Å | 1.97 |
| 5 | O1-C2-C3-C4 -122°; C4-C5-C6-C7 -52°; C5-C6-C7-O8 -58°; C6-C7-O8-H34 -177°; N12-N13-C14-F15 -83° | 2.33 |

### O=C[C@H]1C[C@H](CCO)C[C@@H]2c3nn(C(F)(F)F)nc3SCS[C@H]2C1

| conformer | shape | relative energy (kcal/mol) |
| --- | --- | --- |
| 1 | O1-C2-C3-C4 -9°; C4-C5-C6-C7 62°; C5-C6-C7-O8 55°; C6-C7-O8-H34 -86°; N12-N13-C14-F15 -159°; hydrogen bond O8-H···O1 2.01 Å | 0.00 |
| 2 | O1-C2-C3-C4 -124°; C4-C5-C6-C7 -65°; C5-C6-C7-O8 68°; C6-C7-O8-H34 168°; N12-N13-C14-F15 -85° | 2.75 |
| 3 | O1-C2-C3-C4 2°; C4-C5-C6-C7 165°; C5-C6-C7-O8 -61°; C6-C7-O8-H34 -178°; N12-N13-C14-F15 -160° | 2.77 |
| 4 | O1-C2-C3-C4 -129°; C4-C5-C6-C7 163°; C5-C6-C7-O8 -61°; C6-C7-O8-H34 -67°; N12-N13-C14-F15 35° | 2.95 |
| 5 | O1-C2-C3-C4 -130°; C4-C5-C6-C7 54°; C5-C6-C7-O8 53°; C6-C7-O8-H34 67°; N12-N13-C14-F15 2° | 3.23 |